**Computed proton affinity by substituent (gas phase, 298.15 K, from a machine-learned potential, ±2 kJ/mol)**

substituent,molecule,product,proton affinity (kJ/mol)
fluoro,CN(C)c1cnc(F)nc1,CN(C)c1cnc(F)[nH+]c1,898.2
H,CN(C)c1cncnc1,CN(C)c1cnc[nH+]c1,938.2
methyl,Cc1ncc(N(C)C)cn1,Cc1ncc(N(C)C)c[nH+]1,955.5
hydroxy,CN(C)c1cnc(O)nc1,CN(C)c1cnc(O)[nH+]c1,939.2
ethyl,CCc1ncc(N(C)C)cn1,CCc1ncc(N(C)C)c[nH+]1,959.5
isopropyl,CC(C)c1ncc(N(C)C)cn1,CC(C)c1ncc(N(C)C)c[nH+]1,964.6
cyano,CN(C)c1cnc(C#N)nc1,CN(C)c1cnc(C#N)[nH+]c1,887.4
amino,CN(C)c1cnc(N)nc1,CN(C)c1cnc(N)[nH+]c1,950.6